Enthalpies of isomers (computed, isolated molecules, 298.15 K, from a machine-learned potential, ±0.3 kcal/mol)

C16H21NOS:

isomer: enthalpy above the lowest of these (kcal/mol)
O=C(Nc1ccccc1)[C@@H]1C[C@@H]2CSCCCC[C@H]21: 0.0
O=C(Nc1ccccc1)[C@@H]1C[C@H]2CSCCCC[C@@H]21: 1.1
O=C(Nc1ccccc1)[C@@H]1C[C@H]2CSCCCC[C@H]21: 2.7
O=C(Nc1ccccc1)[C@@H]1C[C@@H]2CSCCCC[C@@H]21: 4.6

C16H19F3O5:

CC[C@@H]1OC[C@@H](C(=O)c2ccccc2OC(F)(F)F)C[C@H]1OCO: 0.0
CC[C@@H]1OC[C@H](C(=O)c2ccccc2OC(F)(F)F)C[C@@H]1OCO: 1.8
CC[C@@H]1OC[C@@H](C(=O)c2ccccc2OC(F)(F)F)C[C@@H]1OCO: 1.9
CC[C@@H]1OC[C@H](C(=O)c2ccccc2OC(F)(F)F)C[C@H]1OCO: 2.0

C4H5Cl:

ClC1=CCC1: 0.0
C=C=CCCl: 5.4
C#CCCCl: 5.8
C#C[C@@H](C)Cl: 6.8
ClCC1=CC1: 25.6

C18H32N2Si:

C=CC1(C=C)C[C@@H]2CCC[C@H]3N([Si](C)(C)CNC)CC[C@@]231: 0.0
C=CC1(C=C)C[C@@H]2CCC[C@@H]3N([Si](C)(C)CNC)CC[C@@]231: 10.2
C=CC1(C=C)C[C@@H]2CCC[C@@H]3N([Si](C)(C)CNC)CC[C@]231: 10.9
C=CC1(C=C)C[C@@H]2CCC[C@H]3N([Si](C)(C)CNC)CC[C@]231: 44.1